Computed deprotonation enthalpies of ON=C(Cl)C1CCC(Nc2nnn[nH]2)S1 (gas phase, 298.15 K, machine-learned potential, ±0.6 kcal/mol)

ion formed: atom | deprotonation enthalpy (kcal/mol)
- [O-]N=C(Cl)C1CCC(Nc2nnn[nH]2)S1: O | 326.6
- ON=C(Cl)C1CCC(Nc2nnn[n-]2)S1: N | 329.5
- ON=C(Cl)C1CCC([N-]c2nnn[nH]2)S1: N | 340.8